# Calculated tautomeric equilibria (gas phase, 298.15 K, ±0.5 kcal/mol)

tautomer A	tautomer B	ΔH (A to B) (kcal/mol)	ΔG (A to B) (kcal/mol)	B at equilibrium (%)
[N-]=[N+]=NC(O)=CC(=O)NCCN	[N-]=[N+]=NC(=O)CC(=O)NCCN	-4.7	-5.3	>99
[N-]=[N+]=NC(=O)CC(O)=NCCN	[N-]=[N+]=NC(=O)CC(=O)NCCN	-13.4	-13.7	>99
[N-]=[N+]=NC(=O)C=C(O)NCCN	[N-]=[N+]=NC(=O)CC(=O)NCCN	-3.3	-4.2	>99
[N-]=[N+]=NC(O)=CC(O)=NCCN	[N-]=[N+]=NC(=O)CC(=O)NCCN	-19.4	-20.2	>99
COC(O)=COCC1CC1	COC(=O)COCC1CC1	-24.8	-24.6	>99
C#CC1=NC(C(=O)O)N=C1	C#Cc1c[nH]c(C(=O)O)n1	-25.3	-24.7	>99
C#CC1=NC(=C(O)O)N=C1	C#Cc1c[nH]c(C(=O)O)n1	-21.2	-21.3	>99
C#Cc1cnc(C(=O)O)[nH]1	C#Cc1c[nH]c(C(=O)O)n1	0.4	0.5	31
OC1=NC(S)C1C(F)(F)F	O=C1NC(S)C1C(F)(F)F	-15.3	-15.4	>99
OC1=C(C(F)(F)F)C(S)N1	O=C1NC(S)C1C(F)(F)F	-27.0	-27.0	>99
CC(C)(C)C1=C(O)CCC(Cc2ccccc2)C1	CC(C)(C)C1CC(Cc2ccccc2)CCC1=O	-11.9	-11.6	>99
CC(C)(C)C1CC(Cc2ccccc2)CC=C1O	CC(C)(C)C1CC(Cc2ccccc2)CCC1=O	-11.2	-11.4	>99
CC=C(O)c1cccc(C(=O)O)c1	CCC(=O)c1cccc(C(=O)O)c1	-11.1	-10.7	>99
CC(O)=NCC(C)(C)C(F)(F)F	CC(=O)NCC(C)(C)C(F)(F)F	-12.9	-13.0	>99
C=C(O)NCC(C)(C)C(F)(F)F	CC(=O)NCC(C)(C)C(F)(F)F	-26.0	-26.8	>99
C#CC1COC(O)=C1S	C#CC1COC(=O)C1S	-18.8	-18.6	>99
C#CC1COC(O)C1=S	C#CC1COC(=O)C1S	-25.3	-25.5	>99
C#CC1=C(S)C(O)OC1	C#CC1COC(=O)C1S	-16.9	-16.3	>99
C=C(O)Nc1cnc2noc(SC)c2n1	CSc1onc2ncc(NC(C)=O)nc12	-19.9	-20.7	>99
C=C(O)N=c1cnc2noc(SC)c2[nH]1	CSc1onc2ncc(NC(C)=O)nc12	-25.4	-26.0	>99
CSc1onc2ncc(=NC(C)=O)[nH]c12	CSc1onc2ncc(NC(C)=O)nc12	-4.7	-5.0	>99
CSc1onc2ncc(N=C(C)O)nc12	CSc1onc2ncc(NC(C)=O)nc12	-4.0	-4.8	>99
C#CC(=O)CC(=O)CBr	C#CC(O)=CC(=O)CBr	-3.9	-3.1	>99
C#CC(=O)CC(O)=CBr	C#CC(O)=CC(=O)CBr	-11.2	-10.6	>99
C#CC(=O)C=C(O)CBr	C#CC(O)=CC(=O)CBr	-0.6	-0.8	78
C#CC(O)=CC(O)=CBr	C#CC(O)=CC(=O)CBr	-12.2	-12.2	>99
OC1=C(c2ccccc2)CC(C2CC2)O1	O=C1OC(C2CC2)CC1c1ccccc1	-18.7	-18.6	>99